Electron affinities of radicals, computed (gas phase, 298.15 K, machine-learned potential, ±0.5 kcal/mol)

radical,anion,electron affinity (kcal/mol)
[C]#CCC=NCC#N,[C-]#CCC=NCC#N,78.7
C#CCC=N[CH]C#N,C#CCC=N[CH-]C#N,45.3
[CH2]C(=O)ON1CCC(N(C)C)CC1,[CH2-]C(=O)ON1CCC(N(C)C)CC1,41.7